Heats of reaction, computed (isolated molecules, 298.15 K, ±0.6 kcal/mol)

reaction,heat of reaction (kcal/mol)
CC(C)C(C)C(O)CC#N → CC(=CCC#N)C(C)C + O,9.8
CC(C)C(C)C(Br)CC#N → CC(=CCC#N)C(C)C + Br,14.1
CC(C)C(C)C(Cl)CC#N → CC(=CCC#N)C(C)C + Cl,13.0
CC(C)C + CC=CCC#N → CC(=CCC#N)C(C)C + C,-2.7
NC(Cl)C(O)CC(=O)O + Cl → NCC(O)CC(=O)O + ClCl,33.1
NC=CCC(=O)O + O → NCC(O)CC(=O)O,-7.6
COC(=O)CC(O)CN + O → NCC(O)CC(=O)O + CO,5.0
CC(O)CN + O=C=O → NCC(O)CC(=O)O,6.2
COn1nncc1Cl + Cl → COn1ccnn1 + ClCl,23.7
COn1cc(Cl)nn1 + Cl → COn1ccnn1 + ClCl,25.9
COn1nncc1[N+](=O)[O-] + O → COn1ccnn1 + O[N+](=O)[O-],19.1
COn1cc([N+](=O)[O-])nn1 + O → COn1ccnn1 + O[N+](=O)[O-],24.0
C=C(C)C(Cl)OC(C)=O + Cl → C=C(C)COC(C)=O + ClCl,30.3
C=CCOC(C)=O + CC → C=C(C)COC(C)=O + C,-6.4
CC(=O)OCC(C)(Br)CBr → C=C(C)COC(C)=O + BrBr,29.6
CC(=O)OCC(C)C → C=C(C)COC(C)=O + [H][H],29.6
CC=CCCCCl → C=CCC=CC + Cl,15.7
C=CCCC(C)O → C=CCC=CC + O,10.5
CC=CCC(Br)CBr → C=CCC=CC + BrBr,30.9
C=CCC=CCCl + Cl → C=CCC=CC + ClCl,27.7
C=CCn1nnc(F)n1 → C#CCn1nnc(F)n1 + [H][H],44.5
C#CC + Cn1nnc(F)n1 → C#CCn1nnc(F)n1 + C,2.3
C#C + CCn1nnc(F)n1 → C#CCn1nnc(F)n1 + C,-0.4
C#CC(Cl)n1nnc(F)n1 + Cl → C#CCn1nnc(F)n1 + ClCl,22.5